**Bonds broken and formed, computed (isolated molecules, 298.15 K, bond dissociation enthalpies in kcal/mol, ±0.6 kcal/mol)**

CC(C)CNS(=O)(=O)CC(F)(F)F + methane (C) → CNS(=O)(=O)CC(F)(F)F + isobutane (CC(C)C)
Broken: N-C in CC(C)CNS(=O)(=O)CC(F)(F)F 91.8, C-H in methane (C) 104.7
Formed: N-C in CNS(=O)(=O)CC(F)(F)F 88.9, C-H in isobutane (CC(C)C) 101.8
ΔH = 196.5 - 190.7 = 5.8 kcal/mol